A distorted molecule: calculated positions (Å), relaxed positions (Å), forces (kcal/mol/Å, ±0.2) and work on the way back, half of force times distance (kcal/mol); atoms in the order of the SMILES, hydrogens last

**CS(=O)(=O)[C@H]1C[C@@H]1c1ccc(C#N)cc1**

atom  x (Å)   y (Å)   z (Å)   x0 (Å)  y0 (Å)  z0 (Å)  Fx (kcal/mol/Å)  Fy (kcal/mol/Å)  Fz (kcal/mol/Å)  work (kcal/mol)
C1    3.748   -2.004  -0.689  3.655   -2.131  -0.612  -54.3            -215.9           214.7            24.5
S2    2.623   -1.343  0.665   2.631   -1.384  0.614   -39.3            -113.5           -14.9            2.5
O3    3.228   -0.169  1.114   3.284   -0.195  1.076   37.8             47.8             42.9             -0.4
O4    2.104   -2.469  1.580   2.241   -2.402  1.549   51.1             79.6             -63.2            7.1
C5    1.256   -0.807  -0.216  1.199   -0.901  -0.271  -49.5            4.4              -83.3            3.5
C6    0.098   -1.916  -0.510  0.100   -1.897  -0.518  24.5             35.6             -12.4            0.4
C7    -0.057  -0.802  0.455   -0.078  -0.843  0.528   79.1             -158.0           108.0            6.4
C8    -0.879  0.242   0.357   -0.980  0.324   0.329   -128.3           219.3            15.6             15.3
C9    -0.452  1.522   0.962   -0.600  1.574   0.823   -447.7           -87.7            -210.0           45.4
C10   -1.501  2.719   0.761   -1.425  2.676   0.666   -23.3            -244.5           -70.0            7.7
C11   -2.672  2.445   -0.029  -2.648  2.534   0.004   59.1             176.0            78.8             9.8
C12   -3.550  3.634   -0.300  -3.502  3.672   -0.173  6.6              -14.3            5.9              0.3
N13   -4.234  4.572   -0.449  -4.192  4.591   -0.320  17.8             -23.9            1.7              0.3
C14   -2.954  1.238   -0.468  -3.039  1.290   -0.488  -339.9           295.6            -123.3           23.4
C15   -2.343  0.303   -0.294  -2.203  0.192   -0.322  372.3            -506.6           77.3             53.1
H16   3.190   -2.980  -1.111  3.144   -2.997  -1.022  27.1             44.2             28.2             0.3
H17   4.647   -2.400  -0.041  4.566   -2.431  -0.100  -33.4            24.9             -40.7            2.2
H18   3.863   -1.488  -1.441  3.880   -1.397  -1.381  37.4             141.5            -159.4           2.0
H19   1.316   0.003   -1.033  1.383   -0.118  -0.994  14.5             -32.2            34.9             3.1
H20   -0.473  -1.903  -1.440  -0.432  -1.792  -1.451  12.7             6.1              3.4              0.6
H21   0.452   -2.856  -0.174  0.264   -2.906  -0.170  -6.4             -16.0            11.4             1.0
H22   0.126   -1.229  1.605   0.023   -1.193  1.548   -17.8            25.7             -64.5            3.2
H23   0.290   1.779   1.290   0.353   1.680   1.326   337.6            94.7             150.7            8.7
H24   -1.223  3.607   0.916   -1.131  3.644   1.045   45.1             156.9            39.6             7.5
H25   -3.935  1.130   -0.999  -3.988  1.187   -0.994  19.2             5.6              7.6              -0.3
H26   -2.546  -0.781  -0.721  -2.509  -0.775  -0.697  -1.7             54.9             20.9             0.4

Sum of the work: 227.9 kcal/mol. Energy above the relaxed shape: 213.8 kcal/mol